**Calculated reaction thermochemistry (isolated molecules, 298.15 K, machine-learned potential, ±4 kJ/mol)**

reaction: heat of reaction (kJ/mol)
COC(=O)C=Cc1ccc(C(F)(F)F)cc1 + C = CC=Cc1ccc(C(F)(F)F)cc1 + COC=O: 40
COC(=O)C=Cc1ccc(C(F)(F)F)cc1 + ClCl = COC(=O)C=Cc1ccc(C(F)(F)F)cc1Cl + Cl: -114